Tautomers (computed, isolated molecules, 298.15 K, ±0.4 to 1 kcal/mol):

tautomer A	tautomer B	ΔH (A to B) (kcal/mol)	ΔG (A to B) (kcal/mol)
CN(C)c1cccc([Si](C)(C)C=C(O)OC2COCCCN2)c1	CN(C)c1cccc([Si](C)(C)CC(=O)OC2COCCCN2)c1	-25.9	-25.4
N#CC=C(O)C[N+](=O)[O-]	N#CCC(=O)C[N+](=O)[O-]	-2.0	-2.7
N#CCC(O)=C[N+](=O)[O-]	N#CCC(=O)C[N+](=O)[O-]	1.6	0.6
N#CC=C(O)C=[N+]([O-])O	N#CCC(=O)C[N+](=O)[O-]	-6.1	-7.1
N#CCC(=O)C=[N+]([O-])O	N#CCC(=O)C[N+](=O)[O-]	-2.2	-3.3
COP(=O)(OC)OC1CCCC(=C(O)O)C1	COP(=O)(OC)OC1CCCC(C(=O)O)C1	-18.1	-19.1